Enthalpies of isomers of C21H37N, computed (gas phase, 298.15 K, ±1.3 kJ/mol)

isomer: relative enthalpy (kJ/mol)
- C1CC[C@@H]2CCCN[C@H]2[C@@H](C[C@@H]2CC[C@H]3CCC[C@@H]3C2)CC1: 0.0
- C1CC[C@@H]2CCCN[C@H]2[C@@H](C[C@H]2CC[C@@H]3CCC[C@@H]3C2)CC1: 4.2
- C1CC[C@@H]2CCCN[C@@H]2[C@H](C[C@H]2CC[C@@H]3CCC[C@H]3C2)CC1: 22.9
- C1CC[C@@H]2CCCN[C@H]2[C@H](C[C@@H]2CC[C@@H]3CCC[C@@H]3C2)CC1: 32.0